Conformers (calculated, gas phase, atoms numbered as in the SMILES, hydrogens last, ±0.4 kJ/mol):

C=C[C@@H](C)CC

conformer  shape                                ΔE (kJ/mol)
1          C1-C2-C3-C4 118°; C2-C3-C5-C6 63°    0.00
2          C1-C2-C3-C4 119°; C2-C3-C5-C6 175°   2.66
3          C1-C2-C3-C4 -1°; C2-C3-C5-C6 -65°    3.82
4          C1-C2-C3-C4 -121°; C2-C3-C5-C6 174°  4.43
5          C1-C2-C3-C4 121°; C2-C3-C5-C6 -64°   5.53

NC/C(O)=C/[C@@H]1CO1

conformer  shape                                                                                                    ΔE (kJ/mol)
1          H9-N1-C2-C3 -58°; N1-C2-C3-O4 60°; C2-C3-O4-H13 -176°; C3-C5-C6-C7 64°; hydrogen bond O4-H···O8 1.82 Å   0.00
2          H9-N1-C2-C3 59°; N1-C2-C3-O4 -179°; C2-C3-O4-H13 -177°; C3-C5-C6-C7 65°; hydrogen bond O4-H···O8 1.81 Å  2.49
3          H9-N1-C2-C3 169°; N1-C2-C3-O4 173°; C2-C3-O4-H13 -180°; C3-C5-C6-C7 66°; hydrogen bond O4-H···O8 1.82 Å  2.98
4          H9-N1-C2-C3 57°; N1-C2-C3-O4 -60°; C2-C3-O4-H13 -179°; C3-C5-C6-C7 67°; hydrogen bond O4-H···O8 1.81 Å   4.75
5          H9-N1-C2-C3 -56°; N1-C2-C3-O4 60°; C2-C3-O4-H13 -176°; C3-C5-C6-C7 64°; hydrogen bond O4-H···O8 1.82 Å   5.36

NC/C(O)=C\[C@@H]1CO1

conformer  shape                                                                                                    ΔE (kJ/mol)
1          H9-N1-C2-C3 160°; N1-C2-C3-O4 -37°; C2-C3-O4-H13 17°; C3-C5-C6-C7 -167°; hydrogen bond O4-H···N1 2.01 Å  0.00
2          H9-N1-C2-C3 156°; N1-C2-C3-O4 -31°; C2-C3-O4-H13 14°; C3-C5-C6-C7 100°; hydrogen bond O4-H···N1 1.95 Å   1.35
3          H9-N1-C2-C3 82°; N1-C2-C3-O4 37°; C2-C3-O4-H13 -18°; C3-C5-C6-C7 110°; hydrogen bond O4-H···N1 2.01 Å    1.67

N#Cc1cccc(NS(=O)(=O)c2cccc3[nH]ncc23)c1N

conformer  shape                                                                                                           ΔE (kJ/mol)
1          C6-C7-N8-S9 96°; C7-N8-S9-O10 -169°; N8-S9-C12-C13 -94°; C7-C21-N22-H32 168°; hydrogen bond N22-H···O11 2.19 Å  0.00
2          C6-C7-N8-S9 98°; C7-N8-S9-O10 63°; N8-S9-C12-C13 102°; C7-C21-N22-H32 169°; hydrogen bond N22-H···O10 2.13 Å    0.63
3          C6-C7-N8-S9 74°; C7-N8-S9-O10 173°; N8-S9-C12-C13 -92°; C7-C21-N22-H32 174°                                     2.55
4          C6-C7-N8-S9 101°; C7-N8-S9-O10 45°; N8-S9-C12-C13 114°; C7-C21-N22-H32 42°; hydrogen bond N22-H···O10 2.14 Å    7.35

CCOc1ccc2c(c1)NCC2

conformer  shape                                ΔE (kJ/mol)
1          C1-C2-O3-C4 -180°; C2-O3-C4-C5 -1°   0.00
2          C1-C2-O3-C4 178°; C2-O3-C4-C5 -178°  1.29
3          C1-C2-O3-C4 79°; C2-O3-C4-C5 4°      5.12
4          C1-C2-O3-C4 -79°; C2-O3-C4-C5 178°   6.59

C=Cc1cc(C(=O)O)n[nH]1

conformer  shape                                                                            ΔE (kJ/mol)
1          C1-C2-C3-C4 0°; C4-C5-C6-O7 0°; C5-C6-O8-H15 0°; hydrogen bond O8-H···N9 2.11 Å  0.00
2          C1-C2-C3-C4 179°; C4-C5-C6-O7 0°; C5-C6-O8-H15 -180°                             3.09
3          C1-C2-C3-C4 0°; C4-C5-C6-O7 0°; C5-C6-O8-H15 180°                                3.90
4          C1-C2-C3-C4 -180°; C4-C5-C6-O7 -179°; C5-C6-O8-H15 180°                          6.63
5          C1-C2-C3-C4 0°; C4-C5-C6-O7 -180°; C5-C6-O8-H15 -180°                            7.41